## Conformers (computed, isolated molecules, atoms numbered as in the SMILES, hydrogens last, ±0.4 kJ/mol)

### C=CCC(=O)/C=C\CC(=O)O

conformer,shape,energy above the lowest (kJ/mol)
1,C1-C2-C3-C4 117°; C2-C3-C4-O5 100°; C3-C4-C6-C7 -157°; C6-C7-C8-C9 -93°; C7-C8-C9-O10 -102°; hydrogen bond O11-H···O5 1.77 Å,0.00
2,C1-C2-C3-C4 -128°; C2-C3-C4-O5 -8°; C3-C4-C6-C7 -154°; C6-C7-C8-C9 -94°; C7-C8-C9-O10 -102°; hydrogen bond O11-H···O5 1.77 Å,0.27
3,C1-C2-C3-C4 -15°; C2-C3-C4-O5 101°; C3-C4-C6-C7 -157°; C6-C7-C8-C9 -93°; C7-C8-C9-O10 -101°; hydrogen bond O11-H···O5 1.77 Å,3.16
4,C1-C2-C3-C4 -109°; C2-C3-C4-O5 107°; C3-C4-C6-C7 -155°; C6-C7-C8-C9 -93°; C7-C8-C9-O10 -102°; hydrogen bond O11-H···O5 1.77 Å,3.23

### COC(=O)[C@H]1O[C@H]1c1ccc(F)cc1

conformer,shape,energy above the lowest (kJ/mol)
1,C1-O2-C3-O4 -1°; O2-C3-C5-O6 179°; O6-C7-C8-C9 -172°,0.00
2,C1-O2-C3-O4 3°; O2-C3-C5-O6 -4°; O6-C7-C8-C9 175°,1.91
3,C1-O2-C3-O4 -172°; O2-C3-C5-O6 -166°; O6-C7-C8-C9 12°,31.97
4,C1-O2-C3-O4 -168°; O2-C3-C5-O6 25°; O6-C7-C8-C9 155°,36.88

### COC(=O)[C@H]1O[C@@H]1c1ccc(F)cc1

conformer,shape,energy above the lowest (kJ/mol)
1,C1-O2-C3-O4 -1°; O2-C3-C5-O6 151°; O6-C7-C8-C9 162°,0.00
2,C1-O2-C3-O4 -1°; O2-C3-C5-O6 -30°; O6-C7-C8-C9 -21°,1.17
3,C1-O2-C3-O4 176°; O2-C3-C5-O6 77°; O6-C7-C8-C9 164°,36.22

### O/N=C/C1(/C=N/c2ccccc2)CCCC1

conformer,shape,energy above the lowest (kJ/mol)
1,H17-O1-N2-C3 179°; N2-C3-C4-C5 -10°; C3-C4-C5-N6 131°; C5-N6-C7-C8 138°,0.00
2,H17-O1-N2-C3 180°; N2-C3-C4-C5 -109°; C3-C4-C5-N6 -113°; C5-N6-C7-C8 -135°,2.21
3,H17-O1-N2-C3 -180°; N2-C3-C4-C5 -111°; C3-C4-C5-N6 -109°; C5-N6-C7-C8 -45°,3.64
4,H17-O1-N2-C3 179°; N2-C3-C4-C5 127°; C3-C4-C5-N6 -2°; C5-N6-C7-C8 47°,4.70
5,H17-O1-N2-C3 -179°; N2-C3-C4-C5 105°; C3-C4-C5-N6 110°; C5-N6-C7-C8 -136°,4.76

### O/N=C\C1(/C=N\c2ccccc2)CCCC1

conformer,shape,energy above the lowest (kJ/mol)
1,H17-O1-N2-C3 178°; N2-C3-C4-C5 -57°; C3-C4-C5-N6 -75°; C5-N6-C7-C8 74°,0.00
2,H17-O1-N2-C3 178°; N2-C3-C4-C5 -51°; C3-C4-C5-N6 -77°; C5-N6-C7-C8 -111°,0.82
3,H17-O1-N2-C3 178°; N2-C3-C4-C5 -57°; C3-C4-C5-N6 -71°; C5-N6-C7-C8 -115°,5.25
4,H17-O1-N2-C3 -180°; N2-C3-C4-C5 174°; C3-C4-C5-N6 -37°; C5-N6-C7-C8 123°,7.69
5,H17-O1-N2-C3 177°; N2-C3-C4-C5 -60°; C3-C4-C5-N6 172°; C5-N6-C7-C8 -94°,8.42

### C=C[C@H](C[C@@H](C=C)P(C)C)[C@H]1CO1

conformer,shape,energy above the lowest (kJ/mol)
1,C1-C2-C3-C4 -113°; C2-C3-C4-C5 -177°; C3-C4-C5-C6 -179°; C4-C5-C6-C7 -131°; C4-C5-P8-C9 -180°,0.00
2,C1-C2-C3-C4 32°; C2-C3-C4-C5 62°; C3-C4-C5-C6 61°; C4-C5-C6-C7 -125°; C4-C5-P8-C9 168°,0.04
3,C1-C2-C3-C4 -115°; C2-C3-C4-C5 65°; C3-C4-C5-C6 68°; C4-C5-C6-C7 -123°; C4-C5-P8-C9 -44°,1.28
4,C1-C2-C3-C4 -123°; C2-C3-C4-C5 170°; C3-C4-C5-C6 77°; C4-C5-C6-C7 -137°; C4-C5-P8-C9 69°,3.86
5,C1-C2-C3-C4 -120°; C2-C3-C4-C5 65°; C3-C4-C5-C6 68°; C4-C5-C6-C7 -123°; C4-C5-P8-C9 58°,4.24